Enthalpies of isomers, calculated (gas phase, 298.15 K)

**C13H15N9O2 (±0.015 eV)**

isomer	ΔH relative to the lowest isomer listed (eV)
CC[C@H](Oc1nnn(CO)n1)/C(=N/c1ccccc1)n1ncnn1	0.000
CC[C@H](Oc1nnn(CO)n1)/C(=N\c1ccccc1)n1ncnn1	0.018

**C17H15F3O2 (±0.04 eV)**

isomer	ΔH relative to the lowest isomer listed (eV)
O=C[C@H](O)Cc1ccccc1Cc1cccc(C(F)(F)F)c1	0.000
FC(F)(F)O/C(=C/OCCc1ccccc1)c1ccccc1	0.849

**C9H14N2O4S (±0.011 eV)**

isomer	ΔH relative to the lowest isomer listed (eV)
CO[C@H]1CC[C@@H](Sc2nc(NO)c(O)o2)C1	0.000
CO[C@H]1CC[C@H](Sc2nc(NO)c(O)o2)C1	0.001

**C17H21N3O (±0.013 eV)**

isomer	ΔH relative to the lowest isomer listed (eV)
CN(C)[C@H]1CNC[C@H](C(=O)c2cccc3ncccc23)C1	0.000
CN(C)[C@H]1CNC[C@@H](C(=O)c2cccc3ncccc23)C1	0.023

**C5H10O4 (±0.018 eV)**

isomer	ΔH relative to the lowest isomer listed (eV)
COC(=O)C[C@H](O)OC	0.552
CO[C@](C)(O)OC(C)=O	0.000
COCC(=O)[C@H](O)CO	1.389
CO[C@H](O)CCC(=O)O	0.091
O=C(CCCO)C(O)O	0.658

**C14H12F2 (±0.03 eV)**

isomer	ΔH relative to the lowest isomer listed (eV)
Cc1ccc(-c2ccc(C(F)F)cc2)cc1	0.002
Cc1ccc(-c2cccc(C(F)F)c2)cc1	0.000

**C8H7NO2S (±0.02 eV)**

isomer	ΔH relative to the lowest isomer listed (eV)
O=[N+]([O-])c1ccc(/C=C/S)cc1	2.739
O=C(O)/C=C/C=N/c1cccs1	0.223
O=C/C=N/C(=O)Cc1cccs1	0.739
O=C(O)/N=C/C=C/c1cccs1	0.000

**C16H25BN4O2 (±0.014 eV)**

isomer	ΔH relative to the lowest isomer listed (eV)
OB(O)[C@H]1CC[C@H]2CCCCC[C@@H]2[C@H](/N=C\c2ccnnn2)C1	0.429
OB(O)[C@H]1CC[C@H]2CCCCC[C@@H]2[C@H](/N=C/c2ccnnn2)C1	0.000
OB(O)[C@H]1CC[C@H]2CCCCC[C@@H]2[C@@H](/N=C/c2ccnnn2)C1	0.119
OB(O)[C@H]1CC[C@H]2CCCCC[C@H]2[C@H](/N=C/c2ccnnn2)C1	0.207